Enthalpies of isomers of C5H10ClNOS, calculated (isolated molecules, 298.15 K, machine-learned potential, ±1.7 kJ/mol)

| isomer | ΔH relative to the lowest isomer listed (kJ/mol) |
| --- | --- |
| CSCC(=O)NCCCl | 0.0 |
| CN(/C=C/[S@@](C)=O)CCl | 189.6 |